Conformers of CC(C)(C)C[C@H](O)CON=O (calculated, gas phase, atoms numbered as in the SMILES, hydrogens last, ±0.1 kcal/mol)

| conformer | shape | energy above the lowest (kcal/mol) |
| --- | --- | --- |
| 1 | C1-C2-C5-C6 -48°; C2-C5-C6-O7 -67°; C5-C6-O7-H24 -177°; C5-C6-C8-O9 179°; C6-C8-O9-N10 -128° | 0.00 |
| 2 | C1-C2-C5-C6 -175°; C2-C5-C6-O7 -141°; C5-C6-O7-H24 -174°; C5-C6-C8-O9 178°; C6-C8-O9-N10 96° | 0.62 |
| 3 | C1-C2-C5-C6 -176°; C2-C5-C6-O7 -138°; C5-C6-O7-H24 180°; C5-C6-C8-O9 -179°; C6-C8-O9-N10 -127° | 0.95 |
| 4 | C1-C2-C5-C6 -59°; C2-C5-C6-O7 -76°; C5-C6-O7-H24 172°; C5-C6-C8-O9 -65°; C6-C8-O9-N10 -91° | 1.49 |
| 5 | C1-C2-C5-C6 41°; C2-C5-C6-O7 -174°; C5-C6-O7-H24 -174°; C5-C6-C8-O9 171°; C6-C8-O9-N10 99° | 1.55 |